**Conformers (calculated, gas phase, atoms numbered as in the SMILES, hydrogens last, from a machine-learned potential, ±0.004 eV)**

**CC(C)[C@H]1CCC=C[C@@H]1O**

| conformer | shape | ΔE (eV) |
| --- | --- | --- |
| 1 | C1-C2-C4-C5 -50°; C8-C9-O10-H26 -55° | 0.000 |
| 2 | C1-C2-C4-C5 72°; C8-C9-O10-H26 58° | 0.041 |
| 3 | C1-C2-C4-C5 51°; C8-C9-O10-H26 -43° | 0.047 |
| 4 | C1-C2-C4-C5 -175°; C8-C9-O10-H26 -53° | 0.077 |
| 5 | C1-C2-C4-C5 49°; C8-C9-O10-H26 168° | 0.084 |

**CC(C)[C@H]1CCC=C[C@H]1c1ccc([N+](=O)[O-])cc1**

| conformer | shape | ΔE (eV) |
| --- | --- | --- |
| 1 | C1-C2-C4-C5 -40°; C8-C9-C10-C11 -139°; C12-C13-N14-O15 -178° | 0.000 |
| 2 | C1-C2-C4-C5 46°; C8-C9-C10-C11 -138°; C12-C13-N14-O15 1° | 0.003 |
| 3 | C1-C2-C4-C5 176°; C8-C9-C10-C11 -128°; C12-C13-N14-O15 -179° | 0.059 |
| 4 | C1-C2-C4-C5 37°; C8-C9-C10-C11 29°; C12-C13-N14-O15 178° | 0.118 |

**C[C@H]1C=CCC[C@H]1Br**

| conformer | shape | ΔE (eV) |
| --- | --- | --- |
| 1 | differs in other angles | 0.000 |
| 2 | differs in other angles | 0.016 |

**C[C@H]1C=CCC[C@H]1C1CCC1**

| conformer | shape | ΔE (eV) |
| --- | --- | --- |
| 1 | C6-C7-C8-C9 -174° | 0.000 |
| 2 | C6-C7-C8-C9 -157° | 0.039 |
| 3 | C6-C7-C8-C9 39° | 0.072 |
| 4 | C6-C7-C8-C9 -62° | 0.122 |
| 5 | C6-C7-C8-C9 53° | 0.160 |

**C[C@H]1C=CCC[C@@H]1C1CCC1**

| conformer | shape | ΔE (eV) |
| --- | --- | --- |
| 1 | C6-C7-C8-C9 168° | 0.000 |
| 2 | C6-C7-C8-C9 58° | 0.012 |
| 3 | C6-C7-C8-C9 51° | 0.056 |
| 4 | C6-C7-C8-C9 -53° | 0.107 |
| 5 | C6-C7-C8-C9 156° | 0.157 |

**C[C@H]1C=CCC[C@H]1[C@H]1CO1**

| conformer | shape | ΔE (eV) |
| --- | --- | --- |
| 1 | C6-C7-C8-C9 -137° | 0.000 |
| 2 | C6-C7-C8-C9 -148° | 0.007 |
| 3 | C6-C7-C8-C9 -35° | 0.039 |
| 4 | C6-C7-C8-C9 104° | 0.132 |
| 5 | C6-C7-C8-C9 71° | 0.152 |